# Tautomeric equilibria, calculated (gas phase, 298.15 K, ±0.4 kcal/mol)

| tautomer A | tautomer B | ΔH (A to B) (kcal/mol) | ΔG (A to B) (kcal/mol) | B at equilibrium (%) |
| --- | --- | --- | --- | --- |
| OC=C1CCN(Cc2ccccc2)CC1 | O=CC1CCN(Cc2ccccc2)CC1 | -11.0 | -11.0 | >99 |
| N=C(O)c1cscc1S | NC(=O)c1cscc1S | -12.1 | -12.2 | >99 |
| NC(=O)C1=CSCC1=S | NC(=O)c1cscc1S | -6.9 | -6.9 | >99 |
| N=C(O)C1=CSCC1=S | NC(=O)c1cscc1S | -19.6 | -19.9 | >99 |
| C=C(O)Oc1cc(C#N)on1 | CC(=O)Oc1cc(C#N)on1 | -23.6 | -24.5 | >99 |